# Geometry and vibrations (calculated, isolated molecules, Å, at the energy minimum)

## CSc1ncc2nc(OC(F)(F)F)c(SC)c(/C=N\O)c2n1, C11H9F3N4O2S2

31
CSc1ncc2nc(OC(F)(F)F)c(SC)c(/C=N\O)c2n1
H -1.658 -2.749 -2.154
C -0.230 1.307 -1.837
F -1.157 -3.740 2.202
C 0.861 0.497 0.237
F -3.295 -3.573 2.145
S 4.218 2.442 0.649
C -0.246 0.421 -0.656
S -2.632 -0.649 -1.467
O -2.168 -2.105 1.061
H 3.677 2.573 -1.689
H -3.347 -2.539 -2.635
N 2.972 0.602 1.982
O -2.132 2.241 -1.203
H -2.968 -3.007 -0.966
N -1.099 2.192 -2.140
F -2.147 -2.172 3.296
C -1.112 -1.266 0.807
H -2.711 2.914 -1.568
N 1.874 1.368 -0.011
H 4.531 4.005 -1.064
C 3.744 3.280 -0.867
C 1.994 -0.236 2.211
H 2.050 -0.863 3.093
C 2.858 1.371 0.858
C 0.876 -0.346 1.352
C -1.244 -0.497 -0.397
N -0.123 -1.221 1.636
H 0.625 1.272 -2.499
H 2.792 3.786 -0.742
C -2.166 -2.883 2.182
C -2.639 -2.423 -1.818

Harmonic vibrations (cm^-1): 25, 37, 46, 54, 68, 78, 92, 102, 114, 128, 147, 168, 172, 185, 206, 212, 245, 261, 306, 323, 358, 372, 391, 408, 434, 441, 480, 494, 505, 535, 559, 604, 625, 644, 669, 678, 700, 728, 742, 747, 758, 810, 843, 859, 895, 912, 940, 972, 979, 980, 982, 994, 1004, 1060, 1111, 1175, 1232, 1247, 1260, 1274, 1289, 1331, 1354, 1358, 1364, 1374, 1385, 1431, 1455, 1466, 1473, 1478, 1482, 1497, 1589, 1607, 1631, 1695, 3059, 3060, 3148, 3157, 3162, 3177, 3177, 3200, 3838
Zero-point energy: 128.1 kcal/mol
Entropy at 298.15 K (vibrations below 60 cm^-1 counted as 60): 636.6 J/(mol K)
Rotational constants (GHz): 0.367, 0.159, 0.119

## CC(C)(C)/C=C(\Cl)C1CC1, C9H15Cl

25
CC(C)(C)/C=C(\Cl)C1CC1
C -0.690 -1.536 1.546
H 2.004 0.552 2.070
H -2.229 1.783 -3.356
H 0.505 1.235 0.241
C -0.461 1.066 -2.210
C -1.870 1.573 -2.361
H -1.087 -2.140 0.734
H -2.604 1.168 -1.680
C 1.662 -1.793 0.707
C -0.807 2.460 -1.776
C 0.581 -0.792 1.126
H 1.337 -2.406 -0.129
H -0.469 -2.195 2.388
H 2.575 -1.273 0.417
C 1.096 0.004 2.326
H 1.327 -0.666 3.155
C 0.291 0.195 0.014
H -0.432 3.273 -2.378
H 1.896 -2.451 1.545
H -1.461 -0.831 1.860
H -0.860 2.663 -0.718
H 0.101 0.970 -3.130
H 0.349 0.721 2.668
Cl -0.568 -1.583 -1.842
C -0.186 0.004 -1.218

Harmonic vibrations (cm^-1): 53, 66, 115, 143, 202, 215, 227, 248, 282, 298, 353, 373, 386, 413, 479, 534, 587, 672, 772, 794, 833, 855, 883, 934, 951, 951, 964, 980, 1023, 1055, 1056, 1068, 1084, 1131, 1155, 1202, 1228, 1243, 1249, 1293, 1338, 1399, 1400, 1405, 1429, 1472, 1485, 1494, 1495, 1508, 1512, 1514, 1527, 1700, 3025, 3032, 3036, 3100, 3103, 3104, 3111, 3136, 3139, 3145, 3150, 3156, 3161, 3238, 3251
Zero-point energy: 137.1 kcal/mol
Entropy at 298.15 K (vibrations below 60 cm^-1 counted as 60): 441.5 J/(mol K)
Rotational constants (GHz): 1.650, 0.753, 0.604

## N#CC[C@@H]1CC[C@H](C#N)CC1, C9H12N2

23
N#CC[C@@H]1CC[C@H](C#N)CC1
H -0.849 -0.359 1.414
C -1.219 1.294 0.088
C -1.108 -3.078 -0.478
C -1.102 -0.201 0.360
H 0.926 -2.772 -0.796
H 1.654 -0.294 0.717
C 0.125 2.008 0.279
H -0.319 -0.742 -1.559
H 0.023 3.059 0.007
C -0.024 -0.844 -0.509
C 1.316 -0.140 -0.313
C 0.525 1.968 1.692
H 0.380 -2.475 0.850
H 2.071 -0.582 -0.965
C 1.206 1.354 -0.591
H -2.063 -0.685 0.186
H -1.974 1.740 0.734
N 0.844 1.901 2.802
H 0.930 1.515 -1.635
H -1.534 1.458 -0.945
N -2.096 -3.630 -0.711
C 0.123 -2.337 -0.201
H 2.165 1.844 -0.427

Harmonic vibrations (cm^-1): 53, 82, 113, 150, 193, 258, 289, 329, 355, 370, 427, 438, 460, 577, 583, 664, 800, 810, 814, 885, 920, 951, 959, 961, 993, 1059, 1094, 1103, 1117, 1135, 1178, 1202, 1216, 1275, 1300, 1312, 1326, 1351, 1357, 1374, 1379, 1398, 1400, 1420, 1477, 1488, 1494, 1499, 1508, 2288, 2296, 3013, 3023, 3030, 3042, 3044, 3054, 3072, 3079, 3090, 3100, 3102, 3103
Zero-point energy: 123.3 kcal/mol
Entropy at 298.15 K (vibrations below 60 cm^-1 counted as 60): 419.0 J/(mol K)
Rotational constants (GHz): 2.240, 0.617, 0.595